Computed conformers (isolated molecules, atoms numbered as in the SMILES, hydrogens last, ±0.1 kcal/mol)

CS[C@H](C=O)/C=C\c1ccco1:

conformer: shape, relative energy (kcal/mol)
1: C1-S2-C3-C4 69°; S2-C3-C4-O5 -103°; S2-C3-C6-C7 -84°; C6-C7-C8-C9 179°, 0.00
2: C1-S2-C3-C4 73°; S2-C3-C4-O5 -103°; S2-C3-C6-C7 -89°; C6-C7-C8-C9 22°, 0.24
3: C1-S2-C3-C4 -68°; S2-C3-C4-O5 109°; S2-C3-C6-C7 -154°; C6-C7-C8-C9 -18°, 0.70
4: C1-S2-C3-C4 -69°; S2-C3-C4-O5 100°; S2-C3-C6-C7 -153°; C6-C7-C8-C9 174°, 1.20
5: C1-S2-C3-C4 -166°; S2-C3-C4-O5 -118°; S2-C3-C6-C7 -105°; C6-C7-C8-C9 178°, 1.32

CS[C@H](C=O)/C=C/c1cccs1:

1: C1-S2-C3-C4 -67°; S2-C3-C4-O5 102°; S2-C3-C6-C7 -120°; C6-C7-C8-C9 177°, 0.00
2: C1-S2-C3-C4 70°; S2-C3-C4-O5 -102°; S2-C3-C6-C7 -101°; C6-C7-C8-C9 178°, 0.03
3: C1-S2-C3-C4 72°; S2-C3-C4-O5 -102°; S2-C3-C6-C7 -95°; C6-C7-C8-C9 -178°, 0.04
4: C1-S2-C3-C4 70°; S2-C3-C4-O5 -100°; S2-C3-C6-C7 109°; C6-C7-C8-C9 -176°, 0.11
5: C1-S2-C3-C4 71°; S2-C3-C4-O5 -102°; S2-C3-C6-C7 -98°; C6-C7-C8-C9 9°, 1.09

CS[C@H](C=O)/C=C\c1cccs1:

1: C1-S2-C3-C4 72°; S2-C3-C4-O5 -103°; S2-C3-C6-C7 -94°; C6-C7-C8-C9 32°, 0.00
2: C1-S2-C3-C4 -69°; S2-C3-C4-O5 109°; S2-C3-C6-C7 -148°; C6-C7-C8-C9 -27°, 0.62
3: C1-S2-C3-C4 -175°; S2-C3-C4-O5 131°; S2-C3-C6-C7 -137°; C6-C7-C8-C9 -34°, 2.20
4: C1-S2-C3-C4 67°; S2-C3-C4-O5 -103°; S2-C3-C6-C7 -114°; C6-C7-C8-C9 -45°, 2.25

CS/C=C\[C@H](Br)C=O:

1: C1-S2-C3-C4 -158°; C3-C4-C5-Br6 -87°; C4-C5-C7-O8 0°, 0.00
2: C1-S2-C3-C4 115°; C3-C4-C5-Br6 85°; C4-C5-C7-O8 -61°, 2.46
3: C1-S2-C3-C4 156°; C3-C4-C5-Br6 78°; C4-C5-C7-O8 152°, 3.67

CS/C=C/[C@H](C=O)SC:

1: C1-S2-C3-C4 156°; C3-C4-C5-C6 19°; C4-C5-C6-O7 -24°; C4-C5-S8-C9 61°, 0.00
2: C1-S2-C3-C4 -158°; C3-C4-C5-C6 5°; C4-C5-C6-O7 -26°; C4-C5-S8-C9 60°, 0.11
3: C1-S2-C3-C4 -151°; C3-C4-C5-C6 -130°; C4-C5-C6-O7 140°; C4-C5-S8-C9 -175°, 0.12
4: C1-S2-C3-C4 150°; C3-C4-C5-C6 -145°; C4-C5-C6-O7 -23°; C4-C5-S8-C9 53°, 0.44

CS/C=C/[C@H](C=O)c1ccc(Cl)cc1:

1: C1-S2-C3-C4 149°; C3-C4-C5-C6 140°; C4-C5-C6-O7 -4°; C4-C5-C8-C9 -108°, 0.00
2: C1-S2-C3-C4 -155°; C3-C4-C5-C6 -123°; C4-C5-C6-O7 127°; C4-C5-C8-C9 170°, 0.42
3: C1-S2-C3-C4 -142°; C3-C4-C5-C6 -127°; C4-C5-C6-O7 -10°; C4-C5-C8-C9 70°, 0.66
4: C1-S2-C3-C4 180°; C3-C4-C5-C6 -23°; C4-C5-C6-O7 113°; C4-C5-C8-C9 -144°, 0.67
5: C1-S2-C3-C4 -178°; C3-C4-C5-C6 -126°; C4-C5-C6-O7 -11°; C4-C5-C8-C9 69°, 1.09